Torsional energies, calculated (gas phase, the rest relaxed at each angle, atoms numbered as in the SMILES, hydrogens last, machine-learned potential, ±0.1 kcal/mol)

c1coc(-c2ccncc2)c1:

{"o3_c4_c5_c6_angle_degrees": 0, "energy_kcal_per_mol": 0.0}
{"o3_c4_c5_c6_angle_degrees": 30, "energy_kcal_per_mol": 0.8}
{"o3_c4_c5_c6_angle_degrees": 60, "energy_kcal_per_mol": 3.3}
{"o3_c4_c5_c6_angle_degrees": 90, "energy_kcal_per_mol": 5.1}
{"o3_c4_c5_c6_angle_degrees": 120, "energy_kcal_per_mol": 3.4}
{"o3_c4_c5_c6_angle_degrees": 150, "energy_kcal_per_mol": 0.8}
{"o3_c4_c5_c6_angle_degrees": 180, "energy_kcal_per_mol": 0.0}
{"o3_c4_c5_c6_angle_degrees": 210, "energy_kcal_per_mol": 0.8}
{"o3_c4_c5_c6_angle_degrees": 240, "energy_kcal_per_mol": 3.4}
{"o3_c4_c5_c6_angle_degrees": 270, "energy_kcal_per_mol": 5.1}
{"o3_c4_c5_c6_angle_degrees": 300, "energy_kcal_per_mol": 3.3}
{"o3_c4_c5_c6_angle_degrees": 330, "energy_kcal_per_mol": 0.8}

C#CCc1ccc(C)cc1:

{"c2_c3_c4_c5_angle_degrees": 0, "energy_kcal_per_mol": 0.0}
{"c2_c3_c4_c5_angle_degrees": 30, "energy_kcal_per_mol": 0.1}
{"c2_c3_c4_c5_angle_degrees": 60, "energy_kcal_per_mol": 0.3}
{"c2_c3_c4_c5_angle_degrees": 90, "energy_kcal_per_mol": 0.5}
{"c2_c3_c4_c5_angle_degrees": 120, "energy_kcal_per_mol": 0.3}
{"c2_c3_c4_c5_angle_degrees": 150, "energy_kcal_per_mol": 0.1}
{"c2_c3_c4_c5_angle_degrees": 180, "energy_kcal_per_mol": 0.0}
{"c2_c3_c4_c5_angle_degrees": 210, "energy_kcal_per_mol": 0.1}
{"c2_c3_c4_c5_angle_degrees": 240, "energy_kcal_per_mol": 0.3}
{"c2_c3_c4_c5_angle_degrees": 270, "energy_kcal_per_mol": 0.5}
{"c2_c3_c4_c5_angle_degrees": 300, "energy_kcal_per_mol": 0.3}
{"c2_c3_c4_c5_angle_degrees": 330, "energy_kcal_per_mol": 0.1}

Nc1ccc(-c2ccccn2)cc1:

{"c4_c5_c6_c7_angle_degrees": 0, "energy_kcal_per_mol": 0.1}
{"c4_c5_c6_c7_angle_degrees": 30, "energy_kcal_per_mol": 0.0}
{"c4_c5_c6_c7_angle_degrees": 60, "energy_kcal_per_mol": 2.2}
{"c4_c5_c6_c7_angle_degrees": 90, "energy_kcal_per_mol": 4.4}
{"c4_c5_c6_c7_angle_degrees": 120, "energy_kcal_per_mol": 2.2}
{"c4_c5_c6_c7_angle_degrees": 150, "energy_kcal_per_mol": 0.1}
{"c4_c5_c6_c7_angle_degrees": 180, "energy_kcal_per_mol": 0.1}
{"c4_c5_c6_c7_angle_degrees": 210, "energy_kcal_per_mol": 0.1}
{"c4_c5_c6_c7_angle_degrees": 240, "energy_kcal_per_mol": 2.2}
{"c4_c5_c6_c7_angle_degrees": 270, "energy_kcal_per_mol": 4.4}
{"c4_c5_c6_c7_angle_degrees": 300, "energy_kcal_per_mol": 2.2}
{"c4_c5_c6_c7_angle_degrees": 330, "energy_kcal_per_mol": 0.0}

CO/C=C/C1CCC1:

{"c1_o2_c3_c4_angle_degrees": 0, "energy_kcal_per_mol": 0.0}
{"c1_o2_c3_c4_angle_degrees": 30, "energy_kcal_per_mol": 1.9}
{"c1_o2_c3_c4_angle_degrees": 60, "energy_kcal_per_mol": 5.0}
{"c1_o2_c3_c4_angle_degrees": 90, "energy_kcal_per_mol": 5.1}
{"c1_o2_c3_c4_angle_degrees": 120, "energy_kcal_per_mol": 3.5}
{"c1_o2_c3_c4_angle_degrees": 150, "energy_kcal_per_mol": 2.4}
{"c1_o2_c3_c4_angle_degrees": 180, "energy_kcal_per_mol": 2.3}
{"c1_o2_c3_c4_angle_degrees": 210, "energy_kcal_per_mol": 2.4}
{"c1_o2_c3_c4_angle_degrees": 240, "energy_kcal_per_mol": 3.5}
{"c1_o2_c3_c4_angle_degrees": 270, "energy_kcal_per_mol": 5.1}
{"c1_o2_c3_c4_angle_degrees": 300, "energy_kcal_per_mol": 5.0}
{"c1_o2_c3_c4_angle_degrees": 330, "energy_kcal_per_mol": 1.9}

[SiH3]c1nccc([C@@H]2CO2)n1:

{"c5_c6_c7_c8_angle_degrees": 0, "energy_kcal_per_mol": 2.9}
{"c5_c6_c7_c8_angle_degrees": 30, "energy_kcal_per_mol": 0.8}
{"c5_c6_c7_c8_angle_degrees": 60, "energy_kcal_per_mol": 0.0}
{"c5_c6_c7_c8_angle_degrees": 90, "energy_kcal_per_mol": 1.2}
{"c5_c6_c7_c8_angle_degrees": 120, "energy_kcal_per_mol": 3.1}
{"c5_c6_c7_c8_angle_degrees": 150, "energy_kcal_per_mol": 3.2}
{"c5_c6_c7_c8_angle_degrees": 180, "energy_kcal_per_mol": 2.0}
{"c5_c6_c7_c8_angle_degrees": 210, "energy_kcal_per_mol": 1.7}
{"c5_c6_c7_c8_angle_degrees": 240, "energy_kcal_per_mol": 3.2}
{"c5_c6_c7_c8_angle_degrees": 270, "energy_kcal_per_mol": 5.0}
{"c5_c6_c7_c8_angle_degrees": 300, "energy_kcal_per_mol": 5.2}
{"c5_c6_c7_c8_angle_degrees": 330, "energy_kcal_per_mol": 4.2}